Vibrations (calculated, isolated molecules, harmonic):

**COC(CC(N)=O)(OC)c1ccc([N+](=O)[O-])cc1, C11H14N2O5**

Frequencies (harmonic, cm-1): 23, 35, 48, 66, 102, 110, 121, 130, 162, 168, 184, 220, 234, 252, 292, 321, 340, 349, 379, 420, 445, 448, 486, 494, 530, 537, 580, 625, 637, 670, 707, 733, 763, 802, 862, 865, 880, 894, 896, 993, 1002, 1008, 1029, 1034, 1093, 1094, 1120, 1130, 1134, 1164, 1184, 1189, 1194, 1196, 1227, 1245, 1299, 1320, 1330, 1345, 1387, 1396, 1434, 1472, 1479, 1488, 1499, 1505, 1520, 1530, 1536, 1587, 1632, 1648, 1654, 1766, 3033, 3041, 3083, 3104, 3124, 3146, 3154, 3154, 3193, 3224, 3234, 3236, 3590, 3725
Zero-point energy: 662 kJ/mol
Entropy at 298.15 K (vibrations below 60 cm^-1 counted as 60): 564.6 J/(mol K)
Rotational constants (GHz): 0.743, 0.254, 0.223

**COC(CC(N)=O)(OC)c1ccccc1, C11H15NO3**

Frequencies (harmonic, cm-1): 36, 42, 72, 97, 115, 135, 143, 172, 186, 235, 270, 300, 320, 359, 378, 398, 410, 439, 461, 505, 547, 576, 625, 637, 661, 703, 713, 756, 792, 863, 874, 888, 940, 994, 1004, 1010, 1017, 1023, 1053, 1086, 1105, 1110, 1147, 1168, 1174, 1186, 1190, 1196, 1201, 1224, 1241, 1318, 1330, 1333, 1354, 1388, 1465, 1471, 1478, 1484, 1499, 1510, 1519, 1529, 1532, 1625, 1634, 1654, 1764, 3033, 3034, 3075, 3102, 3112, 3148, 3151, 3152, 3182, 3188, 3198, 3208, 3219, 3567, 3709
Zero-point energy: 656 kJ/mol
Entropy at 298.15 K (vibrations below 60 cm^-1 counted as 60): 508.3 J/(mol K)
Rotational constants (GHz): 0.749, 0.555, 0.429

**COC(CC1CC1)(OC)C(F)F, C8H14F2O2**

Frequencies (harmonic, cm-1): 64, 88, 101, 109, 117, 137, 173, 199, 212, 221, 274, 318, 324, 354, 384, 421, 464, 573, 654, 673, 779, 792, 820, 844, 881, 942, 980, 1042, 1056, 1083, 1083, 1103, 1126, 1135, 1150, 1176, 1187, 1189, 1199, 1208, 1226, 1228, 1232, 1249, 1304, 1362, 1395, 1429, 1438, 1472, 1474, 1482, 1483, 1506, 1511, 1519, 1521, 1526, 3032, 3048, 3055, 3101, 3108, 3122, 3125, 3143, 3148, 3148, 3149, 3178, 3230, 3242
Zero-point energy: 573 kJ/mol
Entropy at 298.15 K (vibrations below 60 cm^-1 counted as 60): 472.8 J/(mol K)
Rotational constants (GHz): 1.228, 0.708, 0.621

**COC(CC1CC1)(OC)C(N)=O, C8H15NO3**

Frequencies (harmonic, cm-1): 37, 52, 75, 108, 117, 133, 167, 188, 211, 240, 294, 304, 318, 343, 370, 410, 425, 485, 561, 625, 657, 730, 776, 783, 819, 844, 877, 932, 975, 1021, 1049, 1064, 1076, 1100, 1112, 1133, 1145, 1183, 1185, 1191, 1203, 1206, 1226, 1235, 1262, 1281, 1340, 1406, 1437, 1468, 1473, 1475, 1482, 1503, 1505, 1517, 1522, 1528, 1601, 1774, 3027, 3040, 3059, 3097, 3109, 3114, 3144, 3148, 3150, 3151, 3161, 3229, 3242, 3604, 3750
Zero-point energy: 608 kJ/mol
Entropy at 298.15 K (vibrations below 60 cm^-1 counted as 60): 483.8 J/(mol K)
Rotational constants (GHz): 1.293, 0.748, 0.633